A distorted molecule, calculated positions (Å) and forces (eV/Å, ±0.009). Atoms in the order of the SMILES, hydrogens last

## CC(C)(C)CC(=N)OCCC(=O)O

Energy above the relaxed shape: 6.156 eV

atom x y z Fx Fy Fz
C1 -0.007 0.913 -1.931 1.122 -3.864 6.743
C2 1.467 0.936 -1.151 -1.519 -4.056 -1.311
C3 2.163 2.177 -1.237 -7.783 6.059 -5.100
C4 2.425 -0.084 -1.923 -3.721 -1.402 2.038
C5 1.334 0.542 0.445 -6.771 1.373 -3.138
C6 0.643 -0.791 0.652 1.836 -2.098 0.170
N7 1.309 -1.976 0.726 -13.379 2.024 0.003
O8 -0.794 -0.658 0.745 7.367 6.270 -1.687
C9 -1.314 -1.744 1.079 -4.015 -9.313 2.782
C10 -2.793 -1.512 1.233 -2.017 3.616 -0.177
C11 -3.036 -0.481 2.416 -4.904 -2.178 -7.605
O12 -2.346 -0.461 3.294 4.482 1.349 7.217
O13 -4.203 0.261 2.177 0.518 1.202 3.356
H14 -0.494 -0.188 -1.792 1.257 2.601 -0.389
H15 0.209 1.067 -2.873 0.471 1.223 -4.759
H16 -0.616 1.593 -1.371 -0.596 0.625 -0.362
H17 2.130 2.630 -2.426 0.821 -1.633 2.984
H18 1.281 2.994 -0.912 2.496 -1.376 0.001
H19 3.006 2.371 -0.775 4.154 0.597 2.196
H20 2.505 0.049 -2.981 0.027 0.382 -0.406
H21 1.961 -1.072 -1.681 0.485 0.325 -0.770
H22 3.322 -0.103 -1.407 2.194 0.177 0.552
H23 0.567 1.378 0.860 2.465 -1.677 -0.470
H24 2.309 0.539 0.630 3.805 0.100 2.198
H25 2.166 -1.817 0.738 9.872 2.012 -0.129
H26 -1.124 -2.510 0.268 -0.312 0.116 1.089
H27 -0.977 -2.197 2.124 -0.105 0.829 -2.069
H28 -3.579 -2.250 1.311 0.567 -0.867 0.204
H29 -3.181 -0.855 0.426 0.496 -0.695 -0.350
H30 -4.388 0.812 3.062 0.687 -1.720 -2.812